Conformers, calculated (isolated molecules, atoms numbered as in the SMILES, hydrogens last, from a machine-learned potential, ±0.004 eV):

CC(=O)CC(=O)OCS

| conformer | shape | ΔE (eV) |
| --- | --- | --- |
| 1 | C1-C2-C4-C5 39°; C2-C4-C5-O6 -104°; C4-C5-O7-C8 -176°; C5-O7-C8-S9 76°; O7-C8-S9-H17 -81° | 0.000 |
| 2 | C1-C2-C4-C5 -74°; C2-C4-C5-O6 11°; C4-C5-O7-C8 -178°; C5-O7-C8-S9 77°; O7-C8-S9-H17 -80° | 0.017 |
| 3 | C1-C2-C4-C5 78°; C2-C4-C5-O6 -55°; C4-C5-O7-C8 179°; C5-O7-C8-S9 -77°; O7-C8-S9-H17 80° | 0.022 |
| 4 | C1-C2-C4-C5 -180°; C2-C4-C5-O6 97°; C4-C5-O7-C8 173°; C5-O7-C8-S9 -180°; O7-C8-S9-H17 73° | 0.102 |
| 5 | C1-C2-C4-C5 71°; C2-C4-C5-O6 -6°; C4-C5-O7-C8 -179°; C5-O7-C8-S9 -174°; O7-C8-S9-H17 -74° | 0.118 |

CC(=O)CC(=O)OCS(C)(=O)=O

| conformer | shape | ΔE (eV) |
| --- | --- | --- |
| 1 | C1-C2-C4-C5 -82°; C2-C4-C5-O6 103°; C4-C5-O7-C8 159°; C5-O7-C8-S9 -91°; O7-C8-S9-C10 -60° | 0.000 |
| 2 | C1-C2-C4-C5 175°; C2-C4-C5-O6 93°; C4-C5-O7-C8 177°; C5-O7-C8-S9 -101°; O7-C8-S9-C10 67° | 0.003 |
| 3 | C1-C2-C4-C5 177°; C2-C4-C5-O6 100°; C4-C5-O7-C8 179°; C5-O7-C8-S9 80°; O7-C8-S9-C10 -104° | 0.069 |
| 4 | C1-C2-C4-C5 -63°; C2-C4-C5-O6 -13°; C4-C5-O7-C8 -176°; C5-O7-C8-S9 74°; O7-C8-S9-C10 -111° | 0.087 |
| 5 | C1-C2-C4-C5 79°; C2-C4-C5-O6 -12°; C4-C5-O7-C8 179°; C5-O7-C8-S9 97°; O7-C8-S9-C10 -67° | 0.102 |

CC(=O)CC(=O)OC[N+](=O)[O-]

| conformer | shape | ΔE (eV) |
| --- | --- | --- |
| 1 | C1-C2-C4-C5 47°; C2-C4-C5-O6 -92°; C4-C5-O7-C8 -175°; C5-O7-C8-N9 80°; O7-C8-N9-O10 -6° | 0.000 |
| 2 | C1-C2-C4-C5 -180°; C2-C4-C5-O6 -100°; C4-C5-O7-C8 -179°; C5-O7-C8-N9 -81°; O7-C8-N9-O10 -177° | 0.002 |
| 3 | C1-C2-C4-C5 74°; C2-C4-C5-O6 -7°; C4-C5-O7-C8 174°; C5-O7-C8-N9 -78°; O7-C8-N9-O10 -176° | 0.014 |
| 4 | C1-C2-C4-C5 53°; C2-C4-C5-O6 -100°; C4-C5-O7-C8 176°; C5-O7-C8-N9 -80°; O7-C8-N9-O10 6° | 0.057 |

CC(=O)CCC(=O)OCBr

| conformer | shape | ΔE (eV) |
| --- | --- | --- |
| 1 | C1-C2-C4-C5 171°; C2-C4-C5-C6 -65°; C4-C5-C6-O7 -19°; C5-C6-O8-C9 176°; C6-O8-C9-Br10 -84° | 0.000 |
| 2 | C1-C2-C4-C5 -175°; C2-C4-C5-C6 -175°; C4-C5-C6-O7 3°; C5-C6-O8-C9 178°; C6-O8-C9-Br10 -84° | 0.059 |
| 3 | C1-C2-C4-C5 -164°; C2-C4-C5-C6 65°; C4-C5-C6-O7 12°; C5-C6-O8-C9 -179°; C6-O8-C9-Br10 166° | 0.100 |
| 4 | C1-C2-C4-C5 173°; C2-C4-C5-C6 -64°; C4-C5-C6-O7 -23°; C5-C6-O8-C9 180°; C6-O8-C9-Br10 -180° | 0.100 |

CC(=O)CCC(=O)OC[C@@H]1CO1

| conformer | shape | ΔE (eV) |
| --- | --- | --- |
| 1 | C1-C2-C4-C5 170°; C2-C4-C5-C6 -63°; C4-C5-C6-O7 -21°; C5-C6-O8-C9 -177°; C6-O8-C9-C10 86° | 0.000 |
| 2 | C1-C2-C4-C5 -168°; C2-C4-C5-C6 65°; C4-C5-C6-O7 17°; C5-C6-O8-C9 -180°; C6-O8-C9-C10 79° | 0.013 |
| 3 | C1-C2-C4-C5 166°; C2-C4-C5-C6 -65°; C4-C5-C6-O7 -17°; C5-C6-O8-C9 179°; C6-O8-C9-C10 180° | 0.015 |
| 4 | C1-C2-C4-C5 -173°; C2-C4-C5-C6 63°; C4-C5-C6-O7 26°; C5-C6-O8-C9 180°; C6-O8-C9-C10 -77° | 0.016 |
| 5 | C1-C2-C4-C5 -168°; C2-C4-C5-C6 65°; C4-C5-C6-O7 18°; C5-C6-O8-C9 -180°; C6-O8-C9-C10 86° | 0.021 |

CC(=O)CCC(=O)OCNC(C)=O

| conformer | shape | ΔE (eV) |
| --- | --- | --- |
| 1 | C1-C2-C4-C5 -173°; C2-C4-C5-C6 64°; C4-C5-C6-O7 23°; C5-C6-O8-C9 179°; C6-O8-C9-N10 68° | 0.000 |
| 2 | C1-C2-C4-C5 170°; C2-C4-C5-C6 -60°; C4-C5-C6-O7 160°; C5-C6-O8-C9 178°; C6-O8-C9-N10 70° | 0.036 |
| 3 | C1-C2-C4-C5 -172°; C2-C4-C5-C6 65°; C4-C5-C6-O7 21°; C5-C6-O8-C9 -179°; C6-O8-C9-N10 72° | 0.071 |
| 4 | C1-C2-C4-C5 164°; C2-C4-C5-C6 -58°; C4-C5-C6-O7 163°; C5-C6-O8-C9 176°; C6-O8-C9-N10 -168° | 0.132 |
| 5 | C1-C2-C4-C5 103°; C2-C4-C5-C6 179°; C4-C5-C6-O7 -2°; C5-C6-O8-C9 178°; C6-O8-C9-N10 68° | 0.132 |